Conformers (computed, gas phase, atoms numbered as in the SMILES, hydrogens last, from a machine-learned potential, ±0.4 kJ/mol)

O=C([C@H]1CCNC1)S(=O)(=O)[C@H]1CCc2ccnnc21

conformer: shape, relative energy (kJ/mol)
1: O1-C2-C3-C4 -103°; O1-C2-S8-O9 -171°; C2-S8-C11-C12 177°, 0.0
2: O1-C2-C3-C4 -95°; O1-C2-S8-O9 48°; C2-S8-C11-C12 180°, 2.9
3: O1-C2-C3-C4 -78°; O1-C2-S8-O9 56°; C2-S8-C11-C12 -179°, 3.7
4: O1-C2-C3-C4 119°; O1-C2-S8-O9 -159°; C2-S8-C11-C12 173°, 5.1
5: O1-C2-C3-C4 -20°; O1-C2-S8-O9 75°; C2-S8-C11-C12 169°, 5.3

O=C([C@H]1CCNC1)S(=O)(=O)[C@@H]1CCc2ccnnc21

1: O1-C2-C3-C4 -107°; O1-C2-S8-O9 160°; C2-S8-C11-C12 -177°, 0.0
2: O1-C2-C3-C4 -6°; O1-C2-S8-O9 -54°; C2-S8-C11-C12 -177°, 5.7
3: O1-C2-C3-C4 -92°; O1-C2-S8-O9 147°; C2-S8-C11-C12 -172°, 6.4
4: O1-C2-C3-C4 -4°; O1-C2-S8-O9 166°; C2-S8-C11-C12 -178°, 6.6
5: O1-C2-C3-C4 -8°; O1-C2-S8-O9 166°; C2-S8-C11-C12 -179°, 6.6

O=C(C1CCNCC1)[C@]12CCC[C@@H]1SNC2

1: O1-C2-C3-C4 46°; O1-C2-C9-C10 27°; C2 on C3 equatorial, 0.0
2: O1-C2-C3-C4 -65°; O1-C2-C9-C10 -135°; C2 on C3 equatorial; hydrogen bond N15-H···O1 2.25 Å, 11.0
3: O1-C2-C3-C4 -84°; O1-C2-C9-C10 33°; C2 on C3 axial, 11.1
4: O1-C2-C3-C4 64°; O1-C2-C9-C10 -66°; C2 on C3 equatorial, 12.3

O=C(C1CCNCC1)[C@H]1CN[C@H]2CCNC[C@H]2C1

1: O1-C2-C3-C4 -98°; O1-C2-C9-C10 -87°, 0.0
2: O1-C2-C3-C4 69°; O1-C2-C9-C10 114°, 0.4
3: O1-C2-C3-C4 -124°; O1-C2-C9-C10 -48°, 2.5
4: O1-C2-C3-C4 4°; O1-C2-C9-C10 0°, 3.1
5: O1-C2-C3-C4 8°; O1-C2-C9-C10 -52°, 5.1